**Computed bond dissociation enthalpies of COc1ccc(C=NOC(=O)CC2CC2)cc1 (gas phase, 298.15 K, from a machine-learned potential, ±0.6 kcal/mol)**

bond: radicals formed | bond dissociation enthalpy (kcal/mol)
- N-O: COc1ccc(C=[N])cc1 + [O]C(=O)CC1CC1 | 51.8
- C-O: [CH3] + [O]c1ccc(C=NOC(=O)CC2CC2)cc1 | 63.8
- C-O: COc1ccc(C=N[O])cc1 + O=[C]CC1CC1 | 72.1
- C-C: COc1ccc(C=NO[C]=O)cc1 + [CH2]C1CC1 | 88.2
- C-H: COc1ccc(C=NOC(=O)[CH]C2CC2)cc1 + [H] | 90.1
- C-C: [CH2]C(=O)ON=Cc1ccc(OC)cc1 + [CH]1CC1 | 94.7
- C-H: [CH2]Oc1ccc(C=NOC(=O)CC2CC2)cc1 + [H] | 97.9
- C-O: C[O] + O=C(CC1CC1)ON=Cc1cc[c]cc1 | 102.7
- C-H: COc1ccc([C]=NOC(=O)CC2CC2)cc1 + [H] | 104.2
- C-H: COc1ccc(C=NOC(=O)C[C]2CC2)cc1 + [H] | 107.5
- C-H: COc1ccc(C=NOC(=O)CC2[CH]C2)cc1 + [H] | 108.8
- C-H: COc1[c]cc(C=NOC(=O)CC2CC2)cc1 + [H] | 112.7
- C-H: COc1c[c]c(C=NOC(=O)CC2CC2)cc1 + [H] | 112.9
- C-C: COc1cc[c]cc1 + [CH]=NOC(=O)CC1CC1 | 114.0